Computed enthalpies of isomers of C12H16O (isolated molecules, 298.15 K, from a machine-learned potential, ±1 kJ/mol)

isomer: enthalpy above the lowest of these (kJ/mol)
c1coc([C@H]2CC[C@H](C3CC3)C2)c1: 0.1
c1coc([C@H]2CC[C@@H](C3CC3)C2)c1: 0.0